Computed vibrations of CC(C)(C)[C@@H]1C[C@@H](S)CCC1=O, C10H18OS (gas phase, harmonic)

Frequencies (harmonic, cm-1): 51, 79, 104, 164, 178, 195, 215, 239, 257, 260, 294, 319, 323, 345, 369, 402, 424, 451, 488, 570, 602, 658, 744, 758, 801, 857, 886, 902, 934, 949, 953, 963, 974, 1008, 1034, 1054, 1069, 1090, 1111, 1138, 1165, 1209, 1219, 1255, 1267, 1286, 1293, 1321, 1343, 1356, 1362, 1379, 1394, 1400, 1404, 1429, 1478, 1486, 1487, 1494, 1500, 1504, 1512, 1520, 1533, 1767, 2705, 2997, 3025, 3025, 3028, 3034, 3042, 3050, 3079, 3086, 3093, 3097, 3101, 3105, 3116, 3125, 3141, 3145
Zero-point energy: 7.164 eV
Entropy at 298.15 K (vibrations below 60 cm^-1 counted as 60): 470.3 J/(mol K)
Rotational constants (GHz): 1.197, 0.616, 0.494